**Conformers of Cc1ccc(/C=C\NCOc2nnsn2)c(C)c1 (calculated, isolated molecules, atoms numbered as in the SMILES, hydrogens last, ±0.4 kJ/mol)**

conformer	shape	relative energy (kJ/mol)
1	C4-C5-C6-C7 55°; C6-C7-N8-C9 128°; C7-N8-C9-O10 -57°; N8-C9-O10-C11 -58°; C9-O10-C11-N12 -17°	0.0
2	C4-C5-C6-C7 71°; C6-C7-N8-C9 16°; C7-N8-C9-O10 63°; N8-C9-O10-C11 -159°; C9-O10-C11-N12 -8°	11.9
3	C4-C5-C6-C7 -114°; C6-C7-N8-C9 -154°; C7-N8-C9-O10 83°; N8-C9-O10-C11 -79°; C9-O10-C11-N12 -19°	13.2
4	C4-C5-C6-C7 45°; C6-C7-N8-C9 154°; C7-N8-C9-O10 -69°; N8-C9-O10-C11 -180°; C9-O10-C11-N12 -1°	13.6
5	C4-C5-C6-C7 -112°; C6-C7-N8-C9 154°; C7-N8-C9-O10 -70°; N8-C9-O10-C11 -179°; C9-O10-C11-N12 179°	15.0